Computed reaction enthalpies from bond strengths (gas phase, 298.15 K, bond dissociation enthalpies in kJ/mol, machine-learned potential, ±3 kJ/mol)

COC(=O)C1CCN(Cc2ccccc2)C1 + OO → Oc1ccccc1 + COC(=O)C1CCN(CO)C1: ΔH -233.5 kJ/mol
  broken: C-C in COC(=O)C1CCN(Cc2ccccc2)C1 399.5, O-O in OO 209.5
  formed: C-O in Oc1ccccc1 465.9, C-O in COC(=O)C1CCN(CO)C1 376.6